Electron affinities of radicals (computed, isolated molecules, 298.15 K, machine-learned potential, ±2 kJ/mol):

radical	anion	electron affinity (kJ/mol)
CN1CCC[CH]C1=O	CN1CCC[CH-]C1=O	127.9
CC1[CH]C(=O)NCC1	CC1[CH-]C(=O)NCC1	136.0
CON1CCC[CH]C1=O	CON1CCC[CH-]C1=O	141.9
CSN1CCC[CH]C1=O	CSN1CCC[CH-]C1=O	156.1
N#C[C]1CCNC(=O)C1	N#C[C-]1CCNC(=O)C1	165.7
CSC1[CH]C(=O)NCC1	CSC1[CH-]C(=O)NCC1	173.2
COC1[CH]C(=O)NCC1	COC1[CH-]C(=O)NCC1	175.4
CN1CCC(O)[CH]C1=O	CN1CCC(O)[CH-]C1=O	185.9
CC1CCN([S])C(=O)C1	CC1CCN([S-])C(=O)C1	193.3
CN1CCC(F)[CH]C1=O	CN1CCC(F)[CH-]C1=O	197.1
N#CC1[CH]C(=O)NCC1	N#CC1[CH-]C(=O)NCC1	199.7
N#CN1CCC[CH]C1=O	N#CN1CCC[CH-]C1=O	210.4
CC1CC[N]C(=O)C1	CC1CC[N-]C(=O)C1	232.1
CN1CCC([O])CC1=O	CN1CCC([O-])CC1=O	232.5
CN1CCC([S])CC1=O	CN1CCC([S-])CC1=O	239.5
COC1CC[N]C(=O)C1	COC1CC[N-]C(=O)C1	243.3
CSC1CC[N]C(=O)C1	CSC1CC[N-]C(=O)C1	253.9
N#CC1CC[N]C(=O)C1	N#CC1CC[N-]C(=O)C1	285.8